Conformers (calculated, isolated molecules, atoms numbered as in the SMILES, hydrogens last, ±0.1 kcal/mol):

O=CN(Cc1ccco1)CC(F)(F)F:

conformer: shape | energy above the lowest (kcal/mol)
1: O1-C2-N3-C4 -174°; C2-N3-C4-C5 108°; N3-C4-C5-C6 115°; C2-N3-C10-C11 108°; N3-C10-C11-F12 -179° | 0.00
2: O1-C2-N3-C4 -2°; C2-N3-C4-C5 -128°; N3-C4-C5-C6 -116°; C2-N3-C10-C11 -101°; N3-C10-C11-F12 61° | 0.53
3: O1-C2-N3-C4 5°; C2-N3-C4-C5 92°; N3-C4-C5-C6 -99°; C2-N3-C10-C11 100°; N3-C10-C11-F12 179° | 0.60
4: O1-C2-N3-C4 -174°; C2-N3-C4-C5 99°; N3-C4-C5-C6 -102°; C2-N3-C10-C11 104°; N3-C10-C11-F12 -59° | 1.16

O=CN(Cc1ccco1)C[C@H]1CO1:

1: O1-C2-N3-C4 178°; C2-N3-C4-C5 -112°; N3-C4-C5-C6 -110°; C2-N3-C10-C11 -115°; N3-C10-C11-C12 -147° | 0.00
2: O1-C2-N3-C4 -3°; C2-N3-C4-C5 -119°; N3-C4-C5-C6 -111°; C2-N3-C10-C11 -114°; N3-C10-C11-C12 -148° | 1.11
3: O1-C2-N3-C4 -178°; C2-N3-C4-C5 87°; N3-C4-C5-C6 108°; C2-N3-C10-C11 -124°; N3-C10-C11-C12 -153° | 1.21
4: O1-C2-N3-C4 -179°; C2-N3-C4-C5 -121°; N3-C4-C5-C6 -119°; C2-N3-C10-C11 75°; N3-C10-C11-C12 94° | 1.40
5: O1-C2-N3-C4 5°; C2-N3-C4-C5 88°; N3-C4-C5-C6 -94°; C2-N3-C10-C11 107°; N3-C10-C11-C12 -28° | 1.50

O=CN(Cc1cccs1)CC1CC1:

1: O1-C2-N3-C4 4°; C2-N3-C4-C5 91°; N3-C4-C5-C6 -75°; C2-N3-C10-C11 124°; N3-C10-C11-C12 161° | 0.00
2: O1-C2-N3-C4 -4°; C2-N3-C4-C5 -94°; N3-C4-C5-C6 65°; C2-N3-C10-C11 -124°; N3-C10-C11-C12 -93° | 0.09
3: O1-C2-N3-C4 -3°; C2-N3-C4-C5 -103°; N3-C4-C5-C6 52°; C2-N3-C10-C11 -122°; N3-C10-C11-C12 -91° | 0.24
4: O1-C2-N3-C4 1°; C2-N3-C4-C5 -125°; N3-C4-C5-C6 -119°; C2-N3-C10-C11 -112°; N3-C10-C11-C12 147° | 0.55
5: O1-C2-N3-C4 1°; C2-N3-C4-C5 90°; N3-C4-C5-C6 -58°; C2-N3-C10-C11 -96°; N3-C10-C11-C12 79° | 0.76

O=CN(Cc1cccs1)C[N+](=O)[O-]:

1: O1-C2-N3-C4 -171°; C2-N3-C4-C5 -137°; N3-C4-C5-C6 -119°; C2-N3-C10-N11 -91°; N3-C10-N11-O12 4° | 0.00
2: O1-C2-N3-C4 -173°; C2-N3-C4-C5 -130°; N3-C4-C5-C6 57°; C2-N3-C10-N11 -91°; N3-C10-N11-O12 1° | 0.96
3: O1-C2-N3-C4 -172°; C2-N3-C4-C5 -134°; N3-C4-C5-C6 65°; C2-N3-C10-N11 -93°; N3-C10-N11-O12 3° | 0.98
4: O1-C2-N3-C4 -5°; C2-N3-C4-C5 -91°; N3-C4-C5-C6 80°; C2-N3-C10-N11 79°; N3-C10-N11-O12 155° | 1.56
5: O1-C2-N3-C4 179°; C2-N3-C4-C5 -119°; N3-C4-C5-C6 78°; C2-N3-C10-N11 86°; N3-C10-N11-O12 167° | 2.38